Conformers (computed, gas phase, atoms numbered as in the SMILES, hydrogens last, from a machine-learned potential, ±0.4 kJ/mol)

C/C=N\C(=O)Cc1ccc([N+](=O)[O-])cc1:

conformer	shape	energy above the lowest (kJ/mol)
1	C2-N3-C4-O5 77°; N3-C4-C6-C7 76°; C4-C6-C7-C8 81°; C9-C10-N11-O12 179°	0.0
2	C2-N3-C4-O5 -70°; N3-C4-C6-C7 -152°; C4-C6-C7-C8 112°; C9-C10-N11-O12 -179°	6.5
3	C2-N3-C4-O5 -69°; N3-C4-C6-C7 90°; C4-C6-C7-C8 72°; C9-C10-N11-O12 -179°	7.3

O/C=C/c1cccc(B(O)O)c1:

conformer	shape	energy above the lowest (kJ/mol)
1	H13-O1-C2-C3 1°; C2-C3-C4-C5 13°; C7-C8-B9-O10 178°; C8-B9-O10-H19 -180°; C8-B9-O11-H20 0°	0.0
2	H13-O1-C2-C3 1°; C2-C3-C4-C5 -168°; C7-C8-B9-O10 3°; C8-B9-O10-H19 1°; C8-B9-O11-H20 -180°	0.1
3	H13-O1-C2-C3 1°; C2-C3-C4-C5 12°; C7-C8-B9-O10 179°; C8-B9-O10-H19 0°; C8-B9-O11-H20 180°	1.1

O/C=C\c1cccc(B(O)O)c1:

conformer	shape	energy above the lowest (kJ/mol)
1	H13-O1-C2-C3 -3°; C2-C3-C4-C5 140°; C7-C8-B9-O10 -179°; C8-B9-O10-H19 -180°; C8-B9-O11-H20 1°	0.0
2	H13-O1-C2-C3 -5°; C2-C3-C4-C5 -41°; C7-C8-B9-O10 1°; C8-B9-O10-H19 -180°; C8-B9-O11-H20 0°	1.1
3	H13-O1-C2-C3 -6°; C2-C3-C4-C5 -42°; C7-C8-B9-O10 2°; C8-B9-O10-H19 1°; C8-B9-O11-H20 -180°	1.3

C=C(/C=C\[C@@H]1CO1)C1CC1:

conformer	shape	energy above the lowest (kJ/mol)
1	C1-C2-C3-C4 179°; C3-C4-C5-C6 -148°; C1-C2-C8-C9 -29°	0.0
2	C1-C2-C3-C4 -47°; C3-C4-C5-C6 -170°; C1-C2-C8-C9 93°	3.9